## Geometry and vibrations (computed, isolated molecules, Å, at the energy minimum)

### C=C[C@H]1c2c(SC)csc2C[C@H](C[C@@H]2NC[C@H](Cl)C[C@@H]2Br)[C@H]1SC, C18H25BrClNS3

49
C=C[C@H]1c2c(SC)csc2C[C@H](C[C@@H]2NC[C@H](Cl)C[C@@H]2Br)[C@H]1SC C18H25BrClNS3
C 1.0874 -0.1644 -1.8755
C -0.1954 2.6830 3.3071
C 3.0159 0.4928 1.0930
S -2.0546 -2.5679 -2.4971
S 0.9729 -0.8625 -4.9954
H -1.5635 -2.7196 -4.8837
H -0.1132 2.6812 1.2915
H -2.7563 1.0797 4.9701
C 2.5462 -2.2221 -1.7496
H -0.7183 -0.8372 2.4034
H -0.1595 1.1843 -0.7846
C -0.1465 -1.4414 -3.7813
H 0.1929 -2.5697 -6.5058
C 0.0815 -0.5603 0.4526
H -2.0334 -0.7193 0.0021
H 1.2407 0.6645 -2.5740
H 0.6170 1.9771 3.5268
C -2.4711 1.0238 2.8310
H -1.2756 -2.2317 0.4098
C 2.4041 -0.8977 -1.7727
Cl -0.5409 2.6994 5.9912
H 0.5618 0.3498 2.3558
H 1.6932 -2.8846 -1.8219
H -0.8294 -1.1073 -6.5701
H 3.5360 -0.2170 0.4583
H 2.4828 -0.0407 1.8756
Br -3.4606 -0.6510 2.6580
H 3.7401 1.1593 1.5570
H 0.2233 3.6867 3.3496
C -1.2184 -2.2680 -3.9702
C -1.1240 -1.3053 -0.1488
C -1.3579 1.1459 1.7891
H 3.2831 -0.2656 -1.7281
H -1.8394 1.1671 0.8100
S 1.9242 1.5739 0.1460
C -1.2681 2.5229 4.3664
C -0.9636 -1.5815 -1.6068
H -1.2210 0.3784 4.4632
C -0.3226 0.0014 1.8260
H 0.8733 -1.2974 0.6176
C 0.1887 -1.4820 -6.4874
C 0.6370 0.4737 -0.5371
N -0.8123 2.4952 2.0000
C -0.0032 -1.0435 -2.4082
H 3.5258 -2.6729 -1.6775
H -3.2133 1.7903 2.6233
H -1.9998 3.3226 4.2724
H 0.7793 -1.1090 -7.3200
C -1.9457 1.1664 4.2489

Frequencies (harmonic, cm-1): 16, 25, 37, 47, 53, 66, 79, 87, 100, 103, 115, 123, 136, 163, 170, 184, 205, 219, 221, 244, 253, 262, 267, 278, 304, 318, 326, 332, 365, 410, 419, 434, 444, 460, 479, 481, 502, 523, 548, 605, 629, 680, 709, 718, 719, 743, 747, 756, 763, 770, 836, 859, 867, 875, 898, 906, 922, 942, 946, 949, 974, 977, 979, 986, 995, 997, 1011, 1036, 1046, 1062, 1076, 1108, 1117, 1119, 1133, 1154, 1169, 1180, 1181, 1196, 1211, 1222, 1242, 1255, 1262, 1273, 1289, 1302, 1302, 1313, 1319, 1340, 1346, 1355, 1357, 1362, 1372, 1380, 1384, 1395, 1411, 1417, 1420, 1447, 1472, 1474, 1476, 1482, 1485, 1494, 1496, 1498, 1508, 1516, 1613, 1683, 2975, 3011, 3023, 3032, 3035, 3043, 3048, 3054, 3057, 3057, 3073, 3096, 3107, 3110, 3112, 3124, 3131, 3140, 3142, 3150, 3160, 3162, 3233, 3256, 3518
Zero-point energy: 1054 kJ/mol
Entropy at 298.15 K (vibrations below 60 cm^-1 counted as 60): 725.4 J/(mol K)
Rotational constants (GHz): 0.254, 0.082, 0.067

### C=C[C@H]1c2nc(C=O)oc2[C@H]1C(=O)O[C@H]1CC[C@H](NC(C)=O)SC1, C16H18N2O5S

42
C=C[C@H]1c2nc(C=O)oc2[C@H]1C(=O)O[C@H]1CC[C@H](NC(C)=O)SC1 C16H18N2O5S
C 0.6734 2.4579 2.1880
H -4.9129 -4.5836 -4.6770
H 1.3055 1.8345 4.1063
C -2.7913 -1.8210 -2.2504
C -3.9222 -3.1875 -3.3748
H 2.5283 0.4481 1.5618
H -1.0205 -0.1918 -3.7557
S -0.7828 1.4418 2.5172
C 1.7945 0.6517 0.7787
H 1.0335 -1.3673 0.8580
H -0.8985 -0.9005 2.3115
O -5.9617 -4.3150 -2.9614
H 2.8765 4.0671 5.4734
H 0.4157 -2.5801 -2.4253
C -0.0676 -0.1998 2.2579
N -2.9051 -2.9502 -4.1656
H 4.3201 3.5012 4.6423
C -5.0266 -4.1061 -3.6938
O -0.2381 -0.1195 -0.1704
C 1.4231 -1.0839 -3.5010
O 2.7446 4.2149 2.6759
H 1.3580 -0.1628 -4.0654
H 0.6283 2.3147 0.0625
C -1.8279 -0.7915 -1.7291
H 2.1924 2.7668 0.7373
H 2.4008 -1.5275 -3.3821
C -2.1799 -2.0524 -3.4039
O -1.0807 -2.1975 0.0762
H 2.2845 0.4762 -0.1791
C 0.6627 -0.3447 0.9340
C 1.3384 2.1025 0.8618
H 3.1688 2.3265 5.3171
C -1.0318 -1.0810 -3.1268
H -2.1894 0.2334 -1.6714
C 3.2700 3.2893 4.8210
H 0.6279 -0.4433 3.0625
C 0.3362 -1.6532 -2.9834
C -1.0370 -1.1408 -0.4994
O -3.9419 -2.5248 -2.1676
N 1.6035 2.3689 3.3083
C 2.5327 3.3498 3.5066
H 0.2965 3.4805 2.1253

Frequencies (harmonic, cm-1): 12, 22, 29, 43, 48, 57, 60, 65, 70, 81, 106, 129, 141, 169, 181, 191, 202, 240, 260, 274, 296, 326, 338, 346, 370, 395, 412, 427, 446, 464, 476, 560, 562, 600, 618, 632, 661, 680, 688, 713, 735, 749, 758, 798, 808, 824, 849, 855, 873, 926, 932, 945, 951, 966, 981, 991, 1002, 1004, 1020, 1025, 1038, 1058, 1059, 1089, 1114, 1131, 1144, 1159, 1178, 1200, 1213, 1231, 1240, 1244, 1271, 1287, 1309, 1312, 1321, 1347, 1349, 1354, 1372, 1377, 1390, 1402, 1404, 1409, 1440, 1466, 1466, 1476, 1483, 1492, 1493, 1512, 1525, 1688, 1697, 1749, 1762, 1789, 3004, 3045, 3052, 3056, 3057, 3067, 3076, 3089, 3097, 3107, 3118, 3124, 3136, 3145, 3156, 3157, 3240, 3625
Zero-point energy: 860 kJ/mol
Entropy at 298.15 K (vibrations below 60 cm^-1 counted as 60): 689.9 J/(mol K)
Rotational constants (GHz): 0.607, 0.084, 0.078

### C=C[C@H]1c2nc(C=O)oc2[C@H]1C(=O)O[C@@H]1CC[C@H](NC(C)=O)SC1, C16H18N2O5S

42
C=C[C@H]1c2nc(C=O)oc2[C@H]1C(=O)O[C@@H]1CC[C@H](NC(C)=O)SC1 C16H18N2O5S
H 1.8447 -0.9566 0.1883
C 2.8716 2.2279 0.2576
H 3.4463 0.5394 1.4278
C -2.6205 -3.1525 -0.7789
H 1.9328 6.5023 0.8588
H -1.4113 -2.5879 -3.0317
O -1.5306 0.7828 0.3908
H -1.6569 -6.9693 -0.6148
O -0.1410 -1.0056 0.3561
H 1.2023 0.0205 2.3667
H 0.6048 5.5102 0.2182
H 0.8083 5.7266 1.9653
C -1.8532 -4.9199 0.0091
C -3.0761 -1.7214 -1.0425
C 1.0696 0.6004 -1.0420
H 0.5157 1.4200 1.5463
H 1.3133 3.4982 -0.4330
N -2.4515 -4.4929 -1.0759
N 1.9853 3.3793 0.3032
H -4.1570 -1.5814 -1.0215
H -3.2068 -1.0784 1.1504
S 2.6936 1.3538 -1.3121
C -2.1274 -2.8782 0.4211
H 3.9012 2.5887 0.2654
H 0.2882 1.3558 -1.0320
C -1.6565 -1.5346 -3.0768
O -0.8786 -6.6911 1.2380
H 2.8175 1.8986 2.3567
O 3.1837 4.3907 1.9243
C -2.4542 -1.4108 0.4392
C 1.3331 5.6102 1.0197
C 2.2584 4.4249 1.1312
C -1.3311 -0.4063 0.4072
C -2.4609 -0.9737 -2.1757
C 2.6679 1.3040 1.4560
C 1.0641 -0.1987 0.2485
C -1.4256 -6.3094 0.2329
H -1.2387 -0.9563 -3.8881
H 0.9036 -0.0569 -1.8947
O -1.6138 -3.9889 0.9950
H -2.7022 0.0810 -2.2381
C 1.2880 0.6549 1.4839

Frequencies (harmonic, cm-1): 15, 21, 25, 33, 34, 53, 68, 82, 91, 110, 117, 125, 142, 160, 177, 196, 209, 224, 236, 283, 294, 332, 348, 358, 372, 379, 393, 411, 424, 436, 483, 548, 564, 575, 614, 625, 648, 674, 680, 719, 741, 749, 772, 785, 810, 820, 831, 883, 889, 907, 922, 937, 957, 958, 988, 997, 1002, 1008, 1022, 1040, 1054, 1060, 1067, 1086, 1110, 1121, 1126, 1145, 1176, 1194, 1218, 1230, 1262, 1271, 1282, 1288, 1295, 1313, 1318, 1334, 1349, 1366, 1369, 1383, 1392, 1402, 1407, 1414, 1431, 1456, 1479, 1481, 1489, 1492, 1507, 1522, 1524, 1686, 1693, 1742, 1761, 1779, 3004, 3049, 3058, 3061, 3071, 3075, 3077, 3080, 3106, 3115, 3122, 3138, 3143, 3144, 3150, 3166, 3239, 3649
Zero-point energy: 860 kJ/mol
Entropy at 298.15 K (vibrations below 60 cm^-1 counted as 60): 683.9 J/(mol K)
Rotational constants (GHz): 0.471, 0.099, 0.094

### C=C[C@H]1c2nc(N)n(CNC=O)c2[C@H](C(=O)CCC)[C@@H]1S, C14H20N4O2S

41
C=C[C@H]1c2nc(N)n(CNC=O)c2[C@H](C(=O)CCC)[C@@H]1S C14H20N4O2S
C -1.2294 -0.1406 2.4331
O -3.8473 0.7378 2.9908
O 0.5980 1.7117 0.7389
H 2.7487 3.4061 -2.0997
H 1.0344 -3.3157 -2.9539
H -1.7833 -0.6607 3.2103
C -0.5525 -0.8383 0.0825
C 3.0821 2.7667 -0.0587
C -3.0014 1.5268 2.6027
C -0.2989 -1.8124 -2.0521
C 0.8285 -0.4291 -0.2950
H 1.3514 3.6099 -1.0508
H -0.9401 0.9712 -2.1214
N -3.4751 -1.9040 1.7108
H 2.7183 4.7178 -0.9216
H 1.5755 -1.1297 0.1064
H 2.7746 3.0653 0.9435
H 1.7093 -0.9177 -2.2651
H -0.1766 -0.1086 2.6975
H 3.3491 0.6581 0.3656
C 2.4366 3.6798 -1.0917
H -0.8211 -1.6564 -2.9973
C 0.4028 -3.1452 -2.0875
H -0.3300 -3.9586 -0.2865
N -2.3562 -2.1193 -0.3986
C 1.2996 0.9583 0.0925
C 2.7257 1.3024 -0.2644
H -3.2249 2.5882 2.4400
H 2.9157 0.9896 -1.2938
N -1.3662 -0.8848 1.2048
H 0.8565 -5.0136 -1.2405
C 0.7376 -0.6581 -1.8460
C -1.1592 -1.6059 -0.8482
C -2.4522 -1.6452 0.8270
H -4.2355 -2.3729 1.2462
H 4.1671 2.8686 -0.1039
S 0.2494 0.8553 -2.7281
H -1.1218 1.8717 1.8677
C 0.3105 -4.0857 -1.1488
N -1.7146 1.2141 2.3502
H -3.7848 -1.0969 2.2430

Frequencies (harmonic, cm-1): 38, 46, 51, 52, 74, 80, 89, 107, 129, 130, 151, 172, 187, 195, 211, 241, 256, 276, 285, 290, 304, 322, 348, 355, 388, 405, 432, 478, 491, 526, 582, 607, 625, 654, 662, 680, 696, 718, 730, 764, 773, 787, 810, 817, 858, 890, 901, 913, 947, 951, 976, 985, 998, 1008, 1022, 1042, 1047, 1071, 1073, 1107, 1114, 1129, 1155, 1166, 1196, 1220, 1237, 1250, 1255, 1273, 1296, 1307, 1318, 1326, 1329, 1356, 1381, 1406, 1410, 1419, 1422, 1431, 1449, 1450, 1467, 1478, 1490, 1506, 1506, 1511, 1547, 1589, 1642, 1675, 1686, 1744, 1756, 2685, 2965, 3018, 3027, 3042, 3051, 3062, 3069, 3087, 3092, 3099, 3116, 3130, 3136, 3150, 3158, 3240, 3461, 3598, 3639
Zero-point energy: 882 kJ/mol
Entropy at 298.15 K (vibrations below 60 cm^-1 counted as 60): 637.2 J/(mol K)
Rotational constants (GHz): 0.345, 0.252, 0.170

### C=C[C@H]1c2nc(N)n(CNC=O)c2[C@@H](C(=O)CCC)[C@H]1S, C14H20N4O2S

41
C=C[C@H]1c2nc(N)n(CNC=O)c2[C@@H](C(=O)CCC)[C@H]1S C14H20N4O2S
H 1.5480 1.8072 -4.0890
O 1.6490 0.1044 1.0777
C 0.7255 -0.6757 1.2046
C -2.5087 -0.2038 -0.8335
C -1.3603 0.2729 -1.6692
C 0.0702 0.8243 -3.1260
H 3.4943 3.2201 -1.2194
N -1.2309 0.8424 -2.9148
O 3.0740 2.6152 -3.1091
H 0.0562 1.7536 -4.8618
H 0.9369 -2.5460 2.1305
H -0.4786 -1.6664 2.6555
H 2.3984 -0.9234 3.3658
H 0.9773 -0.0572 3.8962
H 2.6448 0.1481 -2.9755
C 1.2137 -1.9942 4.8177
N 2.7867 1.3032 -1.2704
H -3.4838 1.7434 -0.4791
H -2.2467 -1.3053 1.0568
C 0.5822 -1.5502 2.4240
H 2.4783 -0.7236 -1.4385
C -4.9378 0.3173 -0.9625
H 2.6910 1.2930 -0.2666
H 0.1698 -2.1098 5.1103
H -5.7652 1.0084 -0.8965
C -3.6865 0.7111 -0.7327
C -1.7553 -0.5023 0.5091
H -2.8642 -1.1667 -1.2210
H 1.7631 -1.6249 5.6818
C 2.2177 0.1830 -1.9768
H -1.0815 1.7317 0.8854
C -0.1674 -0.0722 -1.1374
C 1.3499 -1.0484 3.6339
C -0.2896 -0.8913 0.0993
H 1.6015 -2.9838 4.5735
H -5.1635 -0.7065 -1.2321
S -1.7522 0.8892 1.6832
N 0.7815 0.2401 -2.0998
H -0.2741 -1.9687 -0.1275
N 0.7051 1.2690 -4.2632
C 3.1310 2.4430 -1.9027

Frequencies (harmonic, cm-1): 28, 39, 46, 61, 67, 70, 80, 103, 119, 146, 152, 171, 184, 192, 220, 248, 250, 258, 283, 292, 307, 321, 345, 355, 368, 383, 430, 444, 506, 528, 574, 599, 628, 640, 660, 689, 707, 716, 734, 751, 764, 782, 799, 814, 867, 884, 897, 923, 938, 945, 975, 983, 1002, 1010, 1016, 1041, 1057, 1068, 1086, 1112, 1133, 1161, 1163, 1182, 1197, 1223, 1237, 1253, 1257, 1282, 1296, 1310, 1318, 1327, 1329, 1334, 1367, 1404, 1409, 1416, 1420, 1421, 1454, 1462, 1470, 1478, 1500, 1506, 1509, 1516, 1547, 1587, 1637, 1674, 1691, 1745, 1757, 2685, 2952, 2991, 3009, 3028, 3034, 3056, 3070, 3092, 3093, 3099, 3114, 3120, 3142, 3158, 3178, 3237, 3463, 3599, 3638
Zero-point energy: 882 kJ/mol
Entropy at 298.15 K (vibrations below 60 cm^-1 counted as 60): 642.4 J/(mol K)
Rotational constants (GHz): 0.326, 0.238, 0.153